Electron affinities of radicals, calculated (isolated molecules, 298.15 K, ±2 kJ/mol)

radical: anion; electron affinity (kJ/mol)
- COC(=N)[CH]C#N: COC(=N)[CH-]C#N; 215.3
- [NH]S(=O)(=O)CC1CC1: [NH-]S(=O)(=O)CC1CC1; 309.2
- NS(=O)(=O)[CH]C1CC1: NS(=O)(=O)[CH-]C1CC1; 183.5
- [CH2]C(=O)NN1CC(CN)CC1=O: [CH2-]C(=O)NN1CC(CN)CC1=O; 217.2
- CC(=O)[N]N1CC(CN)CC1=O: CC(=O)[N-]N1CC(CN)CC1=O; 271.7
- CC(=O)NN1CC(C[NH])CC1=O: CC(=O)NN1CC(C[NH-])CC1=O; 127.8
- CC(=O)NN1CC(CN)[CH]C1=O: CC(=O)NN1CC(CN)[CH-]C1=O; 207.1
- [C]#Cc1cnc(C(=O)OC)nc1: [C-]#Cc1cnc(C(=O)OC)nc1; 375.6
- [CH2]C(=O)NC1COC([N+](=O)[O-])C1: [CH2-]C(=O)NC1COC([N+](=O)[O-])C1; 193.0
- CC(=O)[N]C1COC([N+](=O)[O-])C1: CC(=O)[N-]C1COC([N+](=O)[O-])C1; 318.2
- [NH]C(=O)C(CC1CO1)=NO: [NH-]C(=O)C(CC1CO1)=NO; 361.2
- NC(=O)C(CC1CO1)=N[O]: NC(=O)C(CC1CO1)=N[O-]; 245.7